**Bonds broken and formed (calculated, gas phase, 298.15 K, bond dissociation enthalpies in kcal/mol, ±0.5 kcal/mol)**

Cc1ncc(CO)s1 + hydrogen ([H][H]) -> Cc1nccs1 + methanol (CO)
Broken: C-C in Cc1ncc(CO)s1 104.9, H-H in hydrogen ([H][H]) 104.1
Formed: C-H in Cc1nccs1 118.4, C-H in methanol (CO) 96.0
ΔH = 209.0 - 214.4 = -5.4 kcal/mol